Bonds broken and formed, computed (isolated molecules, 298.15 K, bond dissociation enthalpies in kcal/mol, from a machine-learned potential, ±0.4 kcal/mol):

OCC=CS + methane (C) -> CC=CS + methanol (CO): ΔH 5.1 kcal/mol
  broken: C-C in OCC=CS 97.7, C-H in methane (C) 104.7
  formed: C-C in CC=CS 101.3, C-H in methanol (CO) 96.0